**Bond strengths of OCCN1CCCO1, calculated (gas phase, 298.15 K, ±0.02 eV)**

bond: radicals formed | bond dissociation enthalpy (eV)
C-N: [CH2]CO + C1C[N]OC1 | 2.971
C-C: [CH2]O + [CH2]N1CCCO1 | 3.646
C-H: OCCN1[CH]CCO1 + hydrogen atom, [H] | 4.099
C-H: OCCN1CC[CH]O1 + hydrogen atom, [H] | 4.109
C-H: OC[CH]N1CCCO1 + hydrogen atom, [H] | 4.135
C-H: O[CH]CN1CCCO1 + hydrogen atom, [H] | 4.139
C-O: hydroxyl radical, [OH] + [CH2]CN1CCCO1 | 4.192
C-H: OCCN1C[CH]CO1 + hydrogen atom, [H] | 4.315
O-H: [O]CCN1CCCO1 + hydrogen atom, [H] | 4.638